Computed electron affinities of radicals (gas phase, 298.15 K, ±0.5 kcal/mol):

radical	anion	electron affinity (kcal/mol)
[NH]N1CCC(Cl)CC1	[NH-]N1CCC(Cl)CC1	9.8
C=CC[C](O)C(C)=O	C=CC[C-](O)C(C)=O	31.5
[O]N1CC(F)CC1=O	O=C1CC(F)CN1[O-]	42.4
O=C([CH]F)CCF	O=C([CH-]F)CCF	46.0
[CH2]C(=O)CCOC=C	C=COCCC([CH2-])=O	47.5
[S]CC=CC1CCC1	[S-]CC=CC1CCC1	48.8
CCc1cocc1[S]	CCc1cocc1[S-]	50.4
C=COC[CH]C(C)=O	C=COC[CH-]C(C)=O	51.3
[CH2]C(=O)C(O)CC=C	C=CCC(O)C([CH2-])=O	54.2
C=CCC([O])C(C)=O	C=CCC([O-])C(C)=O	56.2
O=C([CH]CF)CF	O=C([CH-]CF)CF	56.8
O=C1[CH]C(F)CN1O	O=C1[CH-]C(F)CN1O	58.7
[C]#CCCOCC(C)C	[C-]#CCCOCC(C)C	69.4